Calculated bond dissociation enthalpy by substituent (gas phase, 298.15 K, machine-learned potential, ±0.5 kcal/mol)

substituent: molecule | product | bond dissociation enthalpy (kcal/mol)
methylthio: CSc1c[nH]c(N)n1 | CSc1[c][nH]c(N)n1 + [H] | 113.3
cyclopropyl: Nc1nc(C2CC2)c[nH]1 | Nc1nc(C2CC2)[c][nH]1 + [H] | 115.6
fluoro: Nc1nc(F)c[nH]1 | Nc1nc(F)[c][nH]1 + [H] | 115.8
chloro: Nc1nc(Cl)c[nH]1 | Nc1nc(Cl)[c][nH]1 + [H] | 118.2
bromo: Nc1nc(Br)c[nH]1 | Nc1nc(Br)[c][nH]1 + [H] | 118.7
acetoxy: CC(=O)Oc1c[nH]c(N)n1 | CC(=O)Oc1[c][nH]c(N)n1 + [H] | 118.8
tert-butyl: CC(C)(C)c1c[nH]c(N)n1 | CC(C)(C)c1[c][nH]c(N)n1 + [H] | 119.8
aminomethyl: NCc1c[nH]c(N)n1 | NCc1[c][nH]c(N)n1 + [H] | 120.0
ethynyl: C#Cc1c[nH]c(N)n1 | C#Cc1[c][nH]c(N)n1 + [H] | 120.7
cyano: N#Cc1c[nH]c(N)n1 | N#Cc1[c][nH]c(N)n1 + [H] | 121.5
carboxy: Nc1nc(C(=O)O)c[nH]1 | Nc1nc(C(=O)O)[c][nH]1 + [H] | 122.4
methylsulfonyl: CS(=O)(=O)c1c[nH]c(N)n1 | CS(=O)(=O)c1[c][nH]c(N)n1 + [H] | 122.8